Computed dissociation curves of N#C/C=N/O and C=O, H···O (isolated molecules, molecules kept rigid in the shapes that they have in contact, zero with the same shapes far apart, from a machine-learned potential, ±0.4 kJ/mol)

distance (Å): interaction energy (kJ/mol)
1.40: -8
1.60: -34
1.80: -39
2.00: -36
2.20: -31
2.50: -23
2.80: -17
3.30: -10
3.80: -7
4.80: -3
5.80: -2
7.80: -1